# Computed bonds broken and formed (isolated molecules, 298.15 K, bond dissociation enthalpies in kJ/mol, ±2 kJ/mol)

CC(C[N+](=O)[O-])C(F)(F)F + bromine (BrBr) → bromomethane (CBr) + O=[N+]([O-])CC(Br)C(F)(F)F
Broken: C-C in CC(C[N+](=O)[O-])C(F)(F)F 392.4, Br-Br in bromine (BrBr) 192.5
Formed: C-Br in bromomethane (CBr) 293.5, C-Br in O=[N+]([O-])CC(Br)C(F)(F)F 283.4
ΔH = 584.9 - 576.9 = 8.0 kJ/mol

CC(=O)N1CC(C(C)(C)C)CC1=O + hydrogen ([H][H]) → acetaldehyde (CC=O) + CC(C)(C)C1CNC(=O)C1
Broken: C-N in CC(=O)N1CC(C(C)(C)C)CC1=O 418.0, H-H in hydrogen ([H][H]) 435.4
Formed: C-H in acetaldehyde (CC=O) 372.9, N-H in CC(C)(C)C1CNC(=O)C1 451.4
ΔH = 853.4 - 824.3 = 29.1 kJ/mol

CC(=O)OCC(CC=O)Oc1ccccc1 + hydrogen chloride (Cl) → chlorobenzene (Clc1ccccc1) + CC(=O)OCC(O)CC=O
Broken: C-O in CC(=O)OCC(CC=O)Oc1ccccc1 426.5, Cl-H in hydrogen chloride (Cl) 431.1
Formed: C-Cl in chlorobenzene (Clc1ccccc1) 405.4, O-H in CC(=O)OCC(O)CC=O 451.9
ΔH = 857.6 - 857.3 = 0.3 kJ/mol